## Computed heats of reaction (gas phase, 298.15 K, ±0.6 to 1.2 kcal/mol)

reaction: type, ΔH (kcal/mol)
CSc1cccc2cc(N(C)CCl)[nH]c12 + Cl -> CSc1cccc2cc(N(C)C)[nH]c12 + ClCl: reverse of the chlorination of a saturated carbon, 32.1
CN(C)c1cc2cccc(SCCl)c2[nH]1 + Cl -> CSc1cccc2cc(N(C)C)[nH]c12 + ClCl: reverse of the chlorination of a saturated carbon, 28.3
NC(N)C(=O)OCC(=O)O + O -> NC(N)C(=O)OCC=O + OO: reverse of the oxidation of the C(=O)-H group with hydrogen peroxide, 88.2
CN=CCOC(=O)C(N)N + O -> NC(N)C(=O)OCC=O + CN: reverse of the imine formation with methylamine, 6.6
CNC(=O)OCC#N + O=C=O -> N#CCOC(=O)NCC(=O)O: reverse of the loss of carbon dioxide, 6.4
CC(=O)O + CNC(=O)OCC#N -> N#CCOC(=O)NCC(=O)O + C: reverse of the exchange of groups with methane, -2.6
O=C(NCC1CC1)NC(F)Cl + Cl -> O=C(NCF)NCC1CC1 + ClCl: reverse of the chlorination of a saturated carbon, 29.3
O=C(NCF)NCC1(Cl)CC1 + Cl -> O=C(NCF)NCC1CC1 + ClCl: reverse of the chlorination of a saturated carbon, 31.2
CC(=O)c1oc2cc(N(C)C)ccc2c1[N+](=O)[O-] + O -> CC(=O)c1cc2ccc(N(C)C)cc2o1 + O[N+](=O)[O-]: reverse of the nitration of the aromatic ring with nitric acid, 21.3
CN(C)c1ccc2cc(C(C)(O)O)oc2c1 -> CC(=O)c1cc2ccc(N(C)C)cc2o1 + O: reverse of the hydration of the carbonyl group, 1.5
CC(C)C(C)(C(F)C(=O)Nc1ncccc1Br)C1(Cl)CCSC1 + Cl -> CC(C)C(C)(C1CCSC1)C(F)C(=O)Nc1ncccc1Br + ClCl: reverse of the chlorination of a saturated carbon, 24.4
CC(C)C(C)(C1CCSC1)C(F)C(=O)Nc1nccc(Cl)c1Br + Cl -> CC(C)C(C)(C1CCSC1)C(F)C(=O)Nc1ncccc1Br + ClCl: reverse of the chlorination of the aromatic ring, 26.7
COCC(CCl)[N+](=O)[O-] + Cl -> COCC(C)[N+](=O)[O-] + ClCl: reverse of the chlorination of a saturated carbon, 26.0
CC + COCC[N+](=O)[O-] -> COCC(C)[N+](=O)[O-] + C: reverse of the exchange of groups with methane, -6.2
C#CCC1CC=CCC1c1cccc(C(C)C)c1 -> C#CCC=Cc1cccc(C(C)C)c1 + C=CC=C: reverse of the Diels-Alder reaction with 1,3-butadiene, 39.3
C#CCCC(Br)c1cccc(C(C)C)c1 -> C#CCC=Cc1cccc(C(C)C)c1 + Br: reverse of the addition of hydrogen bromide to the C=C bond, 16.2
CC(C)(CCS(=O)C1CCSCC1)c1ncsn1 + O -> CC(C)(CCSC1CCSCC1)c1ncsn1 + OO: reverse of the oxidation of the sulfur atom with hydrogen peroxide, 48.5
CC(C)(CCSC1(Cl)CCSCC1)c1ncsn1 + Cl -> CC(C)(CCSC1CCSCC1)c1ncsn1 + ClCl: reverse of the chlorination of a saturated carbon, 31.3
Cc1nc(S(C)(=O)=O)c([N+](=O)[O-])c(S(C)(=O)=O)n1 + O -> Cc1nc(S(C)(=O)=O)cc(S(C)(=O)=O)n1 + O[N+](=O)[O-]: reverse of the nitration of the aromatic ring with nitric acid, 12.5
Cc1nc(S(C)(=O)=O)c(Cl)c(S(C)(=O)=O)n1 + Cl -> Cc1nc(S(C)(=O)=O)cc(S(C)(=O)=O)n1 + ClCl: reverse of the chlorination of the aromatic ring, 20.1
COc1cc(Cl)c(F)nn1 + Cl -> COc1ccc(F)nn1 + ClCl: reverse of the chlorination of the aromatic ring, 25.9
COc1cc([N+](=O)[O-])c(F)nn1 + O -> COc1ccc(F)nn1 + O[N+](=O)[O-]: reverse of the nitration of the aromatic ring with nitric acid, 19.3
C=O + Cc1cnc(-c2ccccc2)nc1 -> O=Cc1cnc(-c2ccccc2)nc1 + C: reverse of the exchange of groups with methane, -10.3
N#CC(O)c1cnc(-c2ccccc2)nc1 -> O=Cc1cnc(-c2ccccc2)nc1 + C#N: reverse of the addition of hydrogen cyanide to the carbonyl group, 7.9